# Computed reaction enthalpies from bond strengths (gas phase, 298.15 K, bond dissociation enthalpies in kcal/mol, ±0.5 kcal/mol)

C=CCC1=CC1C + ClCl (chlorine) -> Cl (hydrogen chloride) + C=CCC1=CC1CCl; broken H-C in C=CCC1=CC1C 96.7, Cl-Cl in ClCl (chlorine) 57.8; formed H-Cl in Cl (hydrogen chloride) 103.0, C-Cl in C=CCC1=CC1CCl 81.6; ΔH 154.5 - 184.6 = -30.1 kcal/mol

C=CCC1C=C1CC(=O)O + ClCl (chlorine) -> C=CCC1(Cl)C=C1CC(=O)O + Cl (hydrogen chloride); broken C-H in C=CCC1C=C1CC(=O)O 99.4, Cl-Cl in ClCl (chlorine) 57.8; formed C-Cl in C=CCC1(Cl)C=C1CC(=O)O 89.7, H-Cl in Cl (hydrogen chloride) 103.0; ΔH 157.2 - 192.7 = -35.5 kcal/mol